## Geometry and vibrations (computed, gas phase, Å, at the energy minimum)

### CN(C)[C@]12CNC[C@H](P(C)C)[C@@]1(OCN)CNCN2, C12H28N5OP

Vibrational wavenumbers, cm⁻¹: 28, 56, 88, 95, 122, 127, 159, 162, 172, 182, 194, 207, 219, 233, 239, 253, 261, 278, 281, 293, 297, 322, 339, 354, 368, 389, 396, 439, 455, 477, 510, 518, 546, 568, 594, 608, 664, 683, 694, 721, 746, 796, 810, 831, 877, 888, 891, 913, 924, 949, 962, 965, 970, 979, 990, 1028, 1057, 1063, 1067, 1070, 1091, 1119, 1120, 1141, 1148, 1155, 1176, 1181, 1187, 1206, 1218, 1221, 1243, 1263, 1276, 1288, 1292, 1313, 1320, 1327, 1331, 1345, 1356, 1362, 1368, 1425, 1433, 1437, 1442, 1459, 1466, 1468, 1477, 1479, 1481, 1487, 1492, 1497, 1502, 1505, 1510, 1511, 1518, 1523, 1528, 1536, 1655, 2917, 2942, 2950, 2954, 2999, 3022, 3028, 3029, 3038, 3058, 3062, 3079, 3080, 3086, 3094, 3107, 3110, 3110, 3116, 3129, 3136, 3146, 3213, 3515, 3515, 3518, 3588, 3606
Zero-point energy: 1102.9 kJ/mol
Entropy at 298.15 K (vibrations below 60 cm^-1 counted as 60): 605.7 J/(mol K)
Rotational constants (GHz): 0.501, 0.298, 0.279

47
CN(C)[C@]12CNC[C@H](P(C)C)[C@@]1(OCN)CNCN2
C 2.284 -1.291 1.911
N 2.219 -0.077 1.098
C 3.204 0.847 1.641
C 0.874 0.542 0.903
C 0.125 0.639 2.234
N -1.183 1.251 2.069
C -2.023 0.462 1.173
C -1.393 0.430 -0.217
P -2.506 -0.398 -1.471
C -2.311 0.748 -2.896
C -4.169 0.183 -0.941
C 0.005 -0.248 -0.142
O -0.165 -1.574 0.369
C -0.211 -2.693 -0.491
N 1.118 -3.167 -0.828
C 0.742 -0.214 -1.483
N 0.879 1.178 -1.915
C 1.682 1.918 -0.951
N 1.001 1.862 0.323
H 2.234 -1.078 2.989
H 1.484 -1.969 1.653
H 3.240 -1.779 1.717
H 3.384 1.692 0.983
H 2.941 1.232 2.639
H 4.144 0.307 1.744
H 0.059 -0.374 2.647
H 0.713 1.247 2.925
H -1.632 1.317 2.973
H -2.170 -0.568 1.531
H -2.995 0.948 1.131
H -1.242 1.461 -0.536
H -2.482 1.784 -2.600
H -1.309 0.676 -3.311
H -3.032 0.469 -3.666
H -4.201 1.261 -0.774
H -4.497 -0.333 -0.041
H -4.867 -0.066 -1.741
H -0.746 -2.473 -1.412
H -0.801 -3.419 0.073
H 1.518 -3.712 -0.077
H 1.083 -3.753 -1.651
H 1.700 -0.723 -1.353
H 0.169 -0.752 -2.240
H 1.359 1.190 -2.807
H 2.705 1.510 -0.905
H 1.734 2.961 -1.261
H 1.337 2.545 0.983

### CN(C)[C@]12CNC[C@@H](P(C)C)[C@@]1(OCN)CNCN2, C12H28N5OP

Vibrational wavenumbers, cm⁻¹: 39, 56, 69, 75, 129, 141, 155, 167, 175, 186, 196, 205, 220, 230, 232, 245, 252, 282, 294, 296, 307, 332, 343, 364, 379, 409, 416, 441, 481, 509, 528, 550, 554, 567, 621, 659, 681, 693, 721, 770, 789, 830, 831, 847, 858, 877, 884, 892, 922, 927, 957, 968, 977, 994, 1012, 1028, 1038, 1058, 1065, 1073, 1077, 1100, 1110, 1119, 1129, 1134, 1167, 1179, 1184, 1198, 1214, 1226, 1256, 1277, 1280, 1290, 1299, 1315, 1331, 1336, 1351, 1354, 1368, 1374, 1379, 1385, 1393, 1446, 1450, 1466, 1470, 1479, 1480, 1483, 1488, 1489, 1495, 1501, 1504, 1509, 1511, 1520, 1528, 1532, 1544, 1563, 1653, 2970, 3004, 3020, 3024, 3026, 3027, 3038, 3063, 3077, 3078, 3086, 3092, 3102, 3108, 3110, 3112, 3115, 3119, 3133, 3143, 3144, 3165, 3168, 3483, 3486, 3495, 3514, 3604
Zero-point energy: 1108.0 kJ/mol
Entropy at 298.15 K (vibrations below 60 cm^-1 counted as 60): 604.7 J/(mol K)
Rotational constants (GHz): 0.448, 0.328, 0.271

47
CN(C)[C@]12CNC[C@@H](P(C)C)[C@@]1(OCN)CNCN2
C 1.227 -0.105 -2.406
N 1.289 -1.177 -1.417
C 2.440 -2.013 -1.761
C 1.244 -0.836 0.019
C 0.905 -2.159 0.751
N -0.361 -2.725 0.326
C -1.457 -1.802 0.581
C -1.257 -0.398 -0.028
P -2.714 0.719 0.350
C -4.131 -0.447 0.238
C -2.939 1.495 -1.305
C 0.113 0.187 0.391
O 0.423 1.390 -0.345
C -0.042 2.657 0.063
N 0.972 3.382 0.811
C 0.204 0.472 1.908
N 1.523 0.876 2.368
C 2.570 -0.015 1.904
N 2.545 -0.345 0.479
H 0.286 0.428 -2.364
H 2.039 0.628 -2.309
H 1.318 -0.572 -3.387
H 3.383 -1.456 -1.752
H 2.547 -2.853 -1.085
H 2.279 -2.408 -2.764
H 1.702 -2.877 0.582
H 0.859 -2.009 1.825
H -0.300 -2.864 -0.677
H -1.601 -1.732 1.663
H -2.361 -2.246 0.173
H -1.228 -0.527 -1.114
H -5.039 0.156 0.226
H -4.107 -1.056 -0.668
H -4.175 -1.097 1.109
H -2.108 2.156 -1.540
H -3.855 2.087 -1.300
H -3.013 0.737 -2.086
H -0.938 2.589 0.678
H -0.301 3.165 -0.869
H 0.550 4.117 1.362
H 1.640 3.811 0.185
H -0.506 1.257 2.163
H -0.121 -0.402 2.468
H 1.694 1.807 2.004
H 3.531 0.448 2.121
H 2.524 -0.944 2.470
H 2.744 0.504 -0.041

### CN(C)[C@]12NC[C@H]1[C@H](CO)[C@](Cl)(OCCO)C[C@H]2O, C12H23ClN2O4

Vibrational wavenumbers, cm⁻¹: 33, 58, 83, 94, 100, 125, 146, 166, 182, 195, 198, 207, 232, 251, 258, 277, 295, 317, 339, 344, 350, 387, 395, 404, 422, 439, 461, 470, 511, 518, 538, 583, 606, 630, 682, 696, 736, 775, 838, 860, 889, 899, 916, 923, 954, 984, 993, 1003, 1039, 1054, 1063, 1076, 1080, 1094, 1104, 1112, 1113, 1129, 1137, 1143, 1170, 1174, 1186, 1199, 1222, 1237, 1247, 1253, 1271, 1276, 1284, 1289, 1297, 1309, 1334, 1357, 1370, 1387, 1393, 1404, 1409, 1410, 1430, 1438, 1442, 1444, 1456, 1472, 1476, 1502, 1504, 1508, 1512, 1519, 1524, 1532, 1538, 2992, 3001, 3011, 3025, 3036, 3049, 3065, 3068, 3097, 3101, 3102, 3111, 3111, 3119, 3121, 3130, 3132, 3136, 3156, 3520, 3609, 3770, 3825
Zero-point energy: 956.9 kJ/mol
Entropy at 298.15 K (vibrations below 60 cm^-1 counted as 60): 584.4 J/(mol K)
Rotational constants (GHz): 0.626, 0.245, 0.218

42
CN(C)[C@]12NC[C@H]1[C@H](CO)[C@](Cl)(OCCO)C[C@H]2O
C -0.526 -3.390 0.625
N -1.038 -2.337 -0.260
C -1.841 -3.012 -1.286
C 0.016 -1.520 -0.864
N 0.995 -2.227 -1.719
C 2.094 -1.403 -1.152
C 1.184 -1.107 0.060
C 1.099 0.186 0.856
C 0.324 -0.085 2.160
O -1.047 -0.387 1.993
C 0.471 1.346 0.087
Cl 1.735 1.967 -1.148
O 0.266 2.371 0.984
C -0.476 3.508 0.539
C -0.215 4.592 1.553
O 1.139 4.992 1.556
C -0.774 0.946 -0.684
C -0.653 -0.292 -1.571
O -0.060 0.003 -2.826
H -0.115 -2.975 1.543
H -1.362 -4.026 0.907
H 0.234 -4.003 0.130
H -2.251 -2.311 -2.006
H -1.242 -3.752 -1.828
H -2.672 -3.521 -0.803
H 0.842 -2.048 -2.704
H 3.003 -1.962 -0.936
H 2.339 -0.530 -1.749
H 1.374 -1.904 0.774
H 2.104 0.495 1.157
H 0.360 0.793 2.798
H 0.844 -0.900 2.675
H -1.167 -1.085 1.329
H -0.122 3.819 -0.445
H -1.540 3.270 0.497
H -0.527 4.242 2.542
H -0.804 5.472 1.300
H 1.666 4.195 1.654
H -1.532 0.759 0.077
H -1.111 1.769 -1.314
H -1.673 -0.573 -1.814
H 0.658 0.628 -2.684

### CN(C)[C@]12NC[C@H]1[C@H](CO)[C@](Cl)(OCCO)C[C@@H]2O, C12H23ClN2O4

Vibrational wavenumbers, cm⁻¹: 15, 48, 72, 77, 91, 107, 122, 155, 177, 193, 209, 221, 226, 234, 245, 254, 279, 284, 304, 315, 335, 344, 373, 386, 413, 437, 448, 454, 483, 495, 524, 561, 615, 637, 649, 686, 764, 813, 834, 857, 871, 908, 916, 929, 948, 981, 997, 1008, 1016, 1034, 1038, 1068, 1075, 1086, 1093, 1109, 1111, 1118, 1136, 1147, 1152, 1185, 1190, 1195, 1203, 1222, 1230, 1239, 1272, 1279, 1294, 1297, 1319, 1329, 1338, 1354, 1360, 1369, 1384, 1389, 1399, 1399, 1416, 1418, 1440, 1443, 1453, 1477, 1481, 1501, 1504, 1507, 1509, 1519, 1520, 1523, 1535, 2973, 2997, 3020, 3023, 3031, 3058, 3064, 3066, 3073, 3098, 3106, 3111, 3112, 3117, 3123, 3126, 3132, 3142, 3161, 3509, 3603, 3829, 3849
Zero-point energy: 952.8 kJ/mol
Entropy at 298.15 K (vibrations below 60 cm^-1 counted as 60): 598.4 J/(mol K)
Rotational constants (GHz): 0.443, 0.281, 0.237

42
CN(C)[C@]12NC[C@H]1[C@H](CO)[C@](Cl)(OCCO)C[C@@H]2O
C -2.250 -1.956 1.267
N -2.204 -0.684 0.551
C -3.549 -0.424 0.023
C -1.201 -0.584 -0.514
N -1.458 -1.567 -1.610
C -0.341 -2.422 -1.110
C 0.153 -1.285 -0.195
C 1.429 -0.640 -0.765
C 2.638 -1.173 -0.003
O 2.695 -2.593 -0.062
C 1.360 0.878 -0.779
Cl 2.827 1.493 -1.728
O 1.434 1.314 0.524
C 1.364 2.724 0.767
C 1.542 2.889 2.253
O 2.807 2.434 2.693
C 0.146 1.331 -1.577
C -1.173 0.894 -0.954
O -1.453 1.749 0.135
H -2.559 -2.784 0.618
H -2.982 -1.863 2.067
H -1.294 -2.192 1.720
H -4.254 -0.466 0.851
H -3.832 -1.166 -0.728
H -3.606 0.569 -0.415
H -1.248 -1.175 -2.521
H -0.724 -3.295 -0.587
H 0.364 -2.749 -1.870
H 0.321 -1.525 0.851
H 1.532 -0.930 -1.814
H 2.540 -0.920 1.051
H 3.558 -0.725 -0.379
H 3.065 -2.842 -0.911
H 0.394 3.108 0.457
H 2.171 3.218 0.225
H 0.734 2.364 2.771
H 1.482 3.946 2.506
H 2.919 1.546 2.343
H 0.251 0.914 -2.580
H 0.132 2.414 -1.684
H -1.952 1.016 -1.719
H -1.776 1.156 0.833

### CN(C)[C@]12NC[C@H]1[C@H](CO)[C@@](Cl)(OCCO)C[C@@H]2O, C12H23ClN2O4

Vibrational wavenumbers, cm⁻¹: 29, 41, 70, 78, 96, 103, 133, 157, 168, 200, 209, 229, 240, 246, 256, 260, 292, 295, 326, 344, 354, 365, 374, 391, 431, 440, 460, 464, 475, 516, 524, 563, 575, 602, 610, 652, 699, 779, 844, 870, 884, 914, 922, 938, 950, 988, 1013, 1028, 1043, 1052, 1070, 1070, 1088, 1099, 1107, 1114, 1117, 1132, 1134, 1149, 1167, 1178, 1184, 1192, 1203, 1224, 1235, 1248, 1258, 1276, 1281, 1283, 1307, 1313, 1335, 1359, 1372, 1379, 1385, 1396, 1401, 1406, 1412, 1440, 1446, 1450, 1456, 1475, 1480, 1496, 1507, 1510, 1511, 1512, 1513, 1526, 1542, 2968, 2974, 2995, 3020, 3022, 3039, 3046, 3052, 3054, 3081, 3090, 3093, 3101, 3104, 3112, 3113, 3126, 3156, 3162, 3525, 3696, 3816, 3825
Zero-point energy: 953.4 kJ/mol
Entropy at 298.15 K (vibrations below 60 cm^-1 counted as 60): 594.1 J/(mol K)
Rotational constants (GHz): 0.625, 0.230, 0.206

42
CN(C)[C@]12NC[C@H]1[C@H](CO)[C@@](Cl)(OCCO)C[C@@H]2O
C -0.805 -0.209 3.756
N -1.548 -0.277 2.505
C -2.742 -1.090 2.729
C -0.824 -0.703 1.300
N -0.301 -2.092 1.286
C 1.025 -1.630 1.759
C 0.655 -0.223 1.247
C 1.241 -0.011 -0.148
C 2.598 0.670 0.000
O 3.417 0.584 -1.148
C 0.267 0.687 -1.084
Cl -0.121 2.339 -0.414
O 0.920 0.849 -2.309
C 0.178 1.413 -3.391
C 1.156 1.583 -4.525
O 1.653 0.343 -4.988
C -0.997 -0.148 -1.209
C -1.746 -0.408 0.094
O -2.618 0.677 0.332
H 0.077 0.414 3.661
H -0.508 -1.199 4.128
H -1.453 0.242 4.505
H -2.498 -2.120 3.023
H -3.318 -0.647 3.539
H -3.367 -1.112 1.842
H -0.789 -2.755 1.875
H 1.865 -2.111 1.259
H 1.167 -1.684 2.837
H 0.892 0.630 1.878
H 1.407 -0.988 -0.611
H 2.446 1.710 0.304
H 3.145 0.168 0.800
H 2.891 0.930 -1.873
H -0.242 2.375 -3.090
H -0.621 0.737 -3.694
H 0.649 2.049 -5.368
H 1.971 2.242 -4.209
H 2.046 -0.111 -4.239
H -0.678 -1.096 -1.649
H -1.710 0.322 -1.883
H -2.345 -1.313 -0.063
H -2.435 0.963 1.237

### CN(C)[C@]12NCC[C@H]1CCS2, C8H16N2S

Vibrational wavenumbers, cm⁻¹: 74, 119, 177, 198, 219, 240, 251, 280, 334, 363, 406, 422, 443, 497, 526, 577, 611, 696, 715, 790, 830, 892, 904, 938, 953, 970, 978, 1021, 1035, 1068, 1073, 1090, 1095, 1123, 1142, 1177, 1188, 1221, 1224, 1244, 1263, 1297, 1302, 1320, 1328, 1355, 1363, 1379, 1433, 1449, 1466, 1483, 1491, 1496, 1502, 1507, 1510, 1511, 1527, 2958, 2984, 3033, 3042, 3052, 3056, 3081, 3090, 3092, 3092, 3102, 3118, 3122, 3134, 3166, 3535
Zero-point energy: 632.5 kJ/mol
Entropy at 298.15 K (vibrations below 60 cm^-1 counted as 60): 419.1 J/(mol K)
Rotational constants (GHz): 1.219, 1.034, 0.816

27
CN(C)[C@]12NCC[C@H]1CCS2
C 0.852 -2.148 -1.532
N 0.704 -0.723 -1.273
C 2.011 -0.086 -1.300
C -0.066 -0.453 -0.081
N -1.399 -1.046 -0.238
C -2.302 0.059 -0.564
C -1.793 1.232 0.266
C -0.274 1.081 0.151
C 0.507 1.531 1.378
C 0.418 0.409 2.403
S 0.731 -1.117 1.477
H -0.123 -2.621 -1.525
H 1.312 -2.279 -2.509
H 1.496 -2.633 -0.783
H 2.465 -0.281 -2.270
H 1.925 0.991 -1.181
H 2.676 -0.471 -0.517
H -1.667 -1.449 0.650
H -3.332 -0.223 -0.356
H -2.215 0.282 -1.628
H -2.113 1.112 1.305
H -2.135 2.205 -0.085
H 0.057 1.607 -0.744
H 1.555 1.690 1.120
H 0.111 2.466 1.780
H -0.567 0.369 2.868
H 1.165 0.495 3.188